Distorted molecules, computed positions (Å) and forces (eV/Å, ±0.009). Atoms in the order of the SMILES, hydrogens last

C/N=C(\Cc1ccc(C)cc1)c1ccccc1:

Energy above the relaxed shape: 1.871 eV

atom x y z Fx Fy Fz
C1 -1.071 -1.987 2.677 0.373 0.179 -0.456
N2 -1.292 -2.140 1.247 3.499 1.600 -3.638
C3 -0.213 -1.655 0.270 -8.956 -4.430 7.515
C4 0.916 -1.101 0.848 3.407 1.577 -0.319
C5 0.889 0.414 0.846 0.259 0.434 0.047
C6 2.085 1.125 0.752 -0.025 -0.012 0.021
C7 2.093 2.514 0.770 0.012 0.039 0.002
C8 0.906 3.238 0.883 0.027 -0.003 -0.004
C9 0.918 4.740 0.928 0.009 -0.022 0.012
C10 -0.286 2.525 0.969 -0.022 -0.028 0.009
C11 -0.299 1.133 0.951 0.007 -0.032 -0.004
C12 -0.655 -1.890 -1.022 1.158 0.675 -2.630
C13 0.090 -1.187 -1.972 -0.133 -0.050 -1.124
C14 -0.180 -1.329 -3.330 0.057 0.095 0.002
C15 -1.189 -2.183 -3.754 0.050 0.047 -0.091
C16 -1.934 -2.892 -2.813 0.032 0.098 0.208
C17 -1.673 -2.744 -1.459 -0.296 -0.229 0.243
H18 -0.304 -2.682 3.029 0.075 -0.017 0.061
H19 -0.767 -0.975 2.950 0.048 0.048 0.095
H20 -1.996 -2.221 3.196 -0.051 -0.019 -0.057
H21 1.181 -1.453 1.844 -0.409 -0.226 -0.064
H22 1.705 -1.442 0.177 0.779 0.331 0.191
H23 3.019 0.586 0.654 0.000 -0.001 0.003
H24 3.034 3.043 0.688 0.002 -0.002 -0.002
H25 0.004 5.151 0.507 -0.020 0.010 -0.005
H26 1.762 5.142 0.372 0.012 0.008 -0.010
H27 1.000 5.096 1.956 -0.004 -0.001 0.001
H28 -1.224 3.063 1.043 0.018 -0.014 -0.003
H29 -1.244 0.608 1.001 -0.007 -0.045 0.002
H30 0.867 -0.505 -1.658 0.024 -0.006 0.012
H31 0.397 -0.771 -4.051 0.012 0.014 -0.053
H32 -1.397 -2.298 -4.809 0.011 -0.006 0.007
H33 -2.719 -3.561 -3.138 0.018 0.015 0.044
H34 -2.246 -3.281 -0.719 0.035 -0.031 -0.013

CC#C/C=N\C(=O)CP(C)C:

Energy above the relaxed shape: 3.758 eV

atom x y z Fx Fy Fz
C1 0.521 3.139 3.391 -2.573 1.824 -0.552
C2 0.577 2.758 1.959 3.438 -1.529 -5.341
C3 1.002 2.421 0.758 -3.539 4.023 12.554
C4 1.355 1.892 -0.366 -0.953 -2.316 -6.987
N5 0.662 0.952 -0.970 1.415 0.418 -1.317
C6 -0.365 0.186 -0.504 1.562 -0.520 4.940
O7 -1.495 0.575 -0.335 -0.685 -0.114 -1.217
C8 0.185 -1.086 0.277 -12.097 -0.951 -4.796
P9 -0.067 -2.648 -0.916 -0.273 0.814 1.695
C10 -1.877 -2.479 -1.125 -0.899 -4.366 -1.577
C11 0.459 -1.908 -2.455 3.364 1.526 0.746
H12 0.216 2.277 3.953 0.372 -0.519 0.430
H13 -0.456 3.785 3.464 1.807 -0.753 0.058
H14 1.352 3.721 3.871 -0.589 -0.800 -0.940
H15 1.949 2.475 -1.073 0.657 -0.396 0.435
H16 -0.424 -1.353 1.137 -0.102 0.486 -0.013
H17 1.066 -1.105 0.444 11.255 0.374 2.159
H18 -2.281 -3.335 -1.913 1.298 2.052 1.591
H19 -2.473 -2.766 -0.262 0.289 0.383 0.368
H20 -2.162 -1.565 -1.519 -0.644 1.860 -0.551
H21 -0.089 -1.086 -2.841 -0.396 1.276 0.238
H22 0.334 -2.590 -3.198 -0.170 -2.465 -2.083
H23 1.628 -1.672 -2.456 -2.536 -0.308 0.159